## Calculated effects of one substituent (isolated molecules)

### Length of the C:O bond

substituent: molecule | length of the C:O bond (Å)
- hydroxy: O=C(O)c1cc(O)on1 | 1.342
- amino: Nc1cc(C(=O)O)no1 | 1.344
- cyano: N#Cc1cc(C(=O)O)no1 | 1.352
- phenyl: O=C(O)c1cc(-c2ccccc2)on1 | 1.354
- 2-hydroxyethyl: O=C(O)c1cc(CCO)on1 | 1.358

### Length of the C=O bond

substituent: molecule | length of the C=O bond (Å)
- trifluoromethoxy: CCN(C=O)COC(F)(F)F | 1.209
- methoxycarbonyl: CCN(C=O)CC(=O)OC | 1.214
- H: CCN(C)C=O | 1.216
- 4-pyridyl: CCN(C=O)Cc1ccncc1 | 1.216
- cyclobutyl: CCN(C=O)CC1CCC1 | 1.217

### Length of the N:N bond

substituent: molecule | length of the N:N bond (Å)
- nitro: Nc1cc([N+](=O)[O-])n[nH]1 | 1.344
- hydroxymethyl: Nc1cc(CO)n[nH]1 | 1.354
- bromo: Nc1cc(Br)n[nH]1 | 1.357
- fluoro: Nc1cc(F)n[nH]1 | 1.361
- methylthio: CSc1cc(N)[nH]n1 | 1.362